Conformers (computed, gas phase, atoms numbered as in the SMILES, hydrogens last, from a machine-learned potential, ±0.4 kJ/mol)

C=CCCOC(=O)/C=C/[SiH3]

conformer: shape | ΔE (kJ/mol)
- 1: C1-C2-C3-C4 -115°; C2-C3-C4-O5 179°; C3-C4-O5-C6 82°; C4-O5-C6-O7 1°; O5-C6-C8-C9 -180° | 0.0
- 2: C1-C2-C3-C4 -119°; C2-C3-C4-O5 58°; C3-C4-O5-C6 79°; C4-O5-C6-O7 2°; O5-C6-C8-C9 180° | 0.2
- 3: C1-C2-C3-C4 -115°; C2-C3-C4-O5 -173°; C3-C4-O5-C6 -82°; C4-O5-C6-O7 -1°; O5-C6-C8-C9 180° | 0.4
- 4: C1-C2-C3-C4 119°; C2-C3-C4-O5 64°; C3-C4-O5-C6 -179°; C4-O5-C6-O7 1°; O5-C6-C8-C9 179° | 0.7
- 5: C1-C2-C3-C4 -118°; C2-C3-C4-O5 -178°; C3-C4-O5-C6 179°; C4-O5-C6-O7 -1°; O5-C6-C8-C9 -180° | 1.0

CC(=O)[C@H]1Cc2cnc(S(=O)(=O)Nc3ccnnc3)nc21

- 1: C1-C2-C4-C5 -170°; N8-C9-S10-O11 -81°; C9-S10-N13-C14 -58°; S10-N13-C14-C15 -32° | 0.0
- 2: C1-C2-C4-C5 -171°; N8-C9-S10-O11 -149°; C9-S10-N13-C14 -59°; S10-N13-C14-C15 -48° | 1.4
- 3: C1-C2-C4-C5 -170°; N8-C9-S10-O11 108°; C9-S10-N13-C14 56°; S10-N13-C14-C15 45° | 2.9
- 4: C1-C2-C4-C5 -168°; N8-C9-S10-O11 -77°; C9-S10-N13-C14 58°; S10-N13-C14-C15 -134° | 7.0
- 5: C1-C2-C4-C5 -168°; N8-C9-S10-O11 -81°; C9-S10-N13-C14 58°; S10-N13-C14-C15 -148° | 7.2

CC(C)(C)COC(=N)CC(C)(C)C

- 1: C1-C2-C5-O6 -64°; C2-C5-O6-C7 108°; C5-O6-C7-N8 -5°; O6-C7-C9-C10 89°; C7-C9-C10-C11 59° | 0.0
- 2: C1-C2-C5-O6 -61°; C2-C5-O6-C7 177°; C5-O6-C7-N8 3°; O6-C7-C9-C10 91°; C7-C9-C10-C11 -174° | 3.7